# Calculated reaction thermochemistry (gas phase, 298.15 K, ±2 kJ/mol)

reaction	reaction enthalpy (kJ/mol)
NCC1CCC(=O)O1 + C = CC1CCC(=O)O1 + CN	22
NCC1CCC(=O)O1 + ClCl = NC(Cl)C1CCC(=O)O1 + Cl	-144
CS(=O)C(C)(N)C#N + O = CS(=O)C(C)(N)C(N)=O	-106
CS(=O)C(C)(N)C#N + ClCl = CS(=O)C(N)(C#N)CCl + Cl	-105
C#CC(C)N + [H][H] = C=CC(C)N	-172
C#CC(C)N + ClCl = C#CC(C)(N)Cl + Cl	-135
Fc1ccno1 + O[N+](=O)[O-] = O=[N+]([O-])c1cnoc1F + O	-87
Fc1ccno1 + ClCl = Fc1cc(Cl)no1 + Cl	-109
CC(C=O)CCN + [H][H] = CC(CO)CCN	-78
CC(C=O)CCN + OO = CC(CCN)C(=O)O + O	-373
CCCCCN=[N+]=[N-] + ClCl = CC(Cl)CCCN=[N+]=[N-] + Cl	-135
CCCCCN=[N+]=[N-] + C#C = CCCCCn1ccnn1	-279
N#CC1CCCC1CN + C = C#N + CC1CCCC1CN	45
N#CC1CCCC1CN + ClCl = N#CC1CCCC1(Cl)CN + Cl	-138
C=C(C)PCOC + Br = COCPC(C)(C)Br	-72
C=C(C)PCOC + Br = COCPC(C)CBr	-66
C=CCOC(C=C)SC + BrBr = C=CC(OCC(Br)CBr)SC	-120
C=CCOC(C=C)SC + ClCl = C=CCOC(C=C)SCCl + Cl	-111
COCCSSCF + C = CCSSCF + COC	21
COCCSSCF + C = CCOC + CSSCF	13
CC(C)C(O)C=CC=O + C#N = CC(C)C(O)C=CC(O)C#N	-40
CC(C)C(O)C=CC=O + O = CC(C)C(O)C(O)CC=O	-40
COC(O)C=CC=O + Cl = COC(O)CC(Cl)C=O	-55
COC(O)C=CC=O + CO = COC(O)C=CC(O)OC	-35